Computed enthalpies of homolysis (gas phase, 298.15 K, from a machine-learned potential, ±2 kJ/mol)

ClCc1cccc(C2CO2)c1

| bond | radicals formed | enthalpy of homolysis (kJ/mol) |
| --- | --- | --- |
| C-Cl | chlorine atom, [Cl] + [CH2]c1cccc(C2CO2)c1 | 300.0 |
| C-C | [CH2]Cl + [c]1cccc(C2CO2)c1 | 422.1 |
| C-C | ClCc1c[c]ccc1 + [CH]1CO1 | 460.6 |
| C-H | Cl[CH]c1cccc(C2CO2)c1 + hydrogen atom, [H] | 361.7 |
| C-H | ClCc1[c]ccc(C2CO2)c1 + hydrogen atom, [H] | 474.7 |
| C-H | ClCc1c[c]cc(C2CO2)c1 + hydrogen atom, [H] | 472.8 |
| C-H | ClCc1cc[c]c(C2CO2)c1 + hydrogen atom, [H] | 473.7 |
| C-H | ClCc1cccc([C]2CO2)c1 + hydrogen atom, [H] | 406.9 |
| C-H | ClCc1cccc(C2[CH]O2)c1 + hydrogen atom, [H] | 433.7 |
| C-H | ClCc1[c]c(C2CO2)ccc1 + hydrogen atom, [H] | 475.1 |

O=C(NCO)NCS

| bond | radicals formed | enthalpy of homolysis (kJ/mol) |
| --- | --- | --- |
| C-N | O=[C]NCS + [NH]CO | 409.8 |
| C-N | [NH]C(=O)NCS + [CH2]O | 396.2 |
| C-O | [CH2]NC(=O)NCS + hydroxyl radical, [OH] | 394.1 |
| C-N | O=[C]NCO + [NH]CS | 405.7 |
| C-N | [NH]C(=O)NCO + [CH2]S | 364.7 |
| C-S | [CH2]NC(=O)NCO + sulfanyl radical, [SH] | 292.2 |
| N-H | O=C([N]CO)NCS + hydrogen atom, [H] | 439.3 |
| C-H | O=C(N[CH]O)NCS + hydrogen atom, [H] | 407.0 |
| O-H | [O]CNC(=O)NCS + hydrogen atom, [H] | 452.4 |
| N-H | O=C([N]CS)NCO + hydrogen atom, [H] | 432.4 |
| C-H | O=C(N[CH]S)NCO + hydrogen atom, [H] | 389.2 |
| S-H | O=C(NCO)NC[S] + hydrogen atom, [H] | 370.6 |

CC(=O)COC(=O)NCCO

| bond | radicals formed | enthalpy of homolysis (kJ/mol) |
| --- | --- | --- |
| C-C | methyl radical, [CH3] + O=[C]COC(=O)NCCO | 358.6 |
| C-C | acetyl radical, C[C]=O + [CH2]OC(=O)NCCO | 343.5 |
| C-O | [CH2]C(C)=O + [O]C(=O)NCCO | 345.3 |
| C-O | CC(=O)C[O] + O=[C]NCCO | 414.9 |
| C-N | CC(=O)CO[C]=O + [NH]CCO | 432.3 |
| C-N | CC(=O)COC([NH])=O + [CH2]CO | 411.7 |
| C-C | [CH2]NC(=O)OCC(C)=O + [CH2]O | 345.4 |
| C-O | [CH2]CNC(=O)OCC(C)=O + hydroxyl radical, [OH] | 402.0 |
| C-H | [CH2]C(=O)COC(=O)NCCO + hydrogen atom, [H] | 404.7 |
| C-H | CC(=O)[CH]OC(=O)NCCO + hydrogen atom, [H] | 377.9 |
| N-H | CC(=O)COC(=O)[N]CCO + hydrogen atom, [H] | 450.2 |
| C-H | CC(=O)COC(=O)N[CH]CO + hydrogen atom, [H] | 396.4 |
| C-H | CC(=O)COC(=O)NC[CH]O + hydrogen atom, [H] | 389.9 |
| O-H | CC(=O)COC(=O)NCC[O] + hydrogen atom, [H] | 442.0 |

CC(C)(C)c1nc2ccc(S(C)(=O)=O)cc2[nH]1

| bond | radicals formed | enthalpy of homolysis (kJ/mol) |
| --- | --- | --- |
| C-C | methyl radical, [CH3] + C[C](C)c1nc2ccc(S(C)(=O)=O)cc2[nH]1 | 316.2 |
| C-C | tert-butyl radical, C[C](C)C + CS(=O)(=O)c1ccc2n[c][nH]c2c1 | 449.1 |
| C-S | CC(C)(C)c1nc2cc[c]cc2[nH]1 + C[S](=O)=O | 355.6 |
| C-S | CC(C)(C)c1nc2ccc([S](=O)=O)cc2[nH]1 + methyl radical, [CH3] | 299.2 |
| C-H | [CH2]C(C)(C)c1nc2ccc(S(C)(=O)=O)cc2[nH]1 + hydrogen atom, [H] | 426.5 |
| C-H | CC(C)(C)c1nc2[c]cc(S(C)(=O)=O)cc2[nH]1 + hydrogen atom, [H] | 480.8 |
| C-H | CC(C)(C)c1nc2c[c]c(S(C)(=O)=O)cc2[nH]1 + hydrogen atom, [H] | 478.9 |
| C-H | [CH2]S(=O)(=O)c1ccc2nc(C(C)(C)C)[nH]c2c1 + hydrogen atom, [H] | 435.0 |
| C-H | CC(C)(C)c1nc2ccc(S(C)(=O)=O)[c]c2[nH]1 + hydrogen atom, [H] | 482.2 |
| N-H | CC(C)(C)C1=Nc2ccc(S(C)(=O)=O)cc2[N]1 + hydrogen atom, [H] | 422.1 |

C=CC=C(C=O)[N+](=O)[O-]

| bond | radicals formed | enthalpy of homolysis (kJ/mol) |
| --- | --- | --- |
| C-C | vinyl radical, [CH]=C + [CH]=C(C=O)[N+](=O)[O-] | 507.5 |
| C-C | C=CC=[C][N+](=O)[O-] + formyl radical, [CH]=O | 413.3 |
| C-H | [CH]=CC=C(C=O)[N+](=O)[O-] + hydrogen atom, [H] | 471.9 |
| C-H | C=[C]C=C(C=O)[N+](=O)[O-] + hydrogen atom, [H] | 407.1 |
| C-H | C=C[C]=C(C=O)[N+](=O)[O-] + hydrogen atom, [H] | 439.0 |
| C-H | C=CC=C([C]=O)[N+](=O)[O-] + hydrogen atom, [H] | 383.5 |
| C-N | C=CC=[C]C=O + O=[N+][O-] | 287.4 |

Nc1cnc(C2CC2)cn1

| bond | radicals formed | enthalpy of homolysis (kJ/mol) |
| --- | --- | --- |
| C-N | amino radical, [NH2] + [c]1cnc(C2CC2)cn1 | 437.4 |
| C-C | Nc1cn[c]cn1 + [CH]1CC1 | 468.6 |
| N-H | [NH]c1cnc(C2CC2)cn1 + hydrogen atom, [H] | 386.8 |
| C-H | Nc1[c]nc(C2CC2)cn1 + hydrogen atom, [H] | 441.4 |
| C-H | Nc1cnc([C]2CC2)cn1 + hydrogen atom, [H] | 418.4 |
| C-H | Nc1cnc(C2[CH]C2)cn1 + hydrogen atom, [H] | 462.2 |
| C-H | Nc1cnc(C2CC2)[c]n1 + hydrogen atom, [H] | 449.3 |

C#CN1CC(Br)CC1=O

| bond | radicals formed | enthalpy of homolysis (kJ/mol) |
| --- | --- | --- |
| C-N | [C]#C + O=C1CC(Br)C[N]1 | 515.4 |
| C-Br | C#CN1C[CH]CC1=O + bromine atom, [Br] | 282.1 |
| C-H | [C]#CN1CC(Br)CC1=O + hydrogen atom, [H] | 517.9 |
| C-H | C#CN1[CH]C(Br)CC1=O + hydrogen atom, [H] | 378.4 |
| C-H | C#CN1C[C](Br)CC1=O + hydrogen atom, [H] | 405.5 |
| C-H | C#CN1CC(Br)[CH]C1=O + hydrogen atom, [H] | 391.9 |

COC(O)(CC=O)c1ccc(C#N)cc1

| bond | radicals formed | enthalpy of homolysis (kJ/mol) |
| --- | --- | --- |
| C-O | methyl radical, [CH3] + N#Cc1ccc(C([O])(O)CC=O)cc1 | 363.8 |
| C-O | methoxy radical, C[O] + N#Cc1ccc([C](O)CC=O)cc1 | 322.8 |
| C-O | CO[C](CC=O)c1ccc(C#N)cc1 + hydroxyl radical, [OH] | 381.8 |
| C-C | CO[C](O)c1ccc(C#N)cc1 + [CH2]C=O | 302.1 |
| C-C | [CH2]C(O)(OC)c1ccc(C#N)cc1 + formyl radical, [CH]=O | 360.5 |
| C-C | CO[C](O)CC=O + N#Cc1cc[c]cc1 | 417.7 |
| C-C | COC(O)(CC=O)c1cc[c]cc1 + [C]#N | 560.4 |
| C-H | [CH2]OC(O)(CC=O)c1ccc(C#N)cc1 + hydrogen atom, [H] | 408.5 |
| O-H | COC([O])(CC=O)c1ccc(C#N)cc1 + hydrogen atom, [H] | 463.5 |
| C-H | COC(O)([CH]C=O)c1ccc(C#N)cc1 + hydrogen atom, [H] | 397.0 |
| C-H | COC(O)(C[C]=O)c1ccc(C#N)cc1 + hydrogen atom, [H] | 377.1 |
| C-H | COC(O)(CC=O)c1[c]cc(C#N)cc1 + hydrogen atom, [H] | 479.6 |
| C-H | COC(O)(CC=O)c1c[c]c(C#N)cc1 + hydrogen atom, [H] | 479.1 |